Binding of pairs of molecules (calculated, gas phase, best geometry found, against the relaxed molecules far apart, machine-learned potential, ±0.1 kcal/mol)

| pair | interaction energy (kcal/mol) |
| --- | --- |
| C=CC[SiH2]OC with N (ammonia) | -3.8 |